Vibrations, calculated (gas phase, harmonic)

C[P@](CC(N)=O)[C@H]1CCC[C@H](Nc2ccccc2)CC1, C16H25N2OP:

Vibrational wavenumbers, cm⁻¹: 22, 29, 31, 42, 56, 65, 106, 124, 140, 140, 178, 205, 212, 235, 248, 258, 286, 303, 323, 347, 354, 391, 415, 423, 430, 441, 469, 514, 527, 538, 561, 568, 616, 626, 655, 702, 703, 735, 761, 774, 791, 825, 829, 849, 856, 865, 868, 877, 886, 903, 924, 945, 970, 973, 990, 1010, 1029, 1036, 1048, 1064, 1076, 1079, 1098, 1117, 1141, 1154, 1165, 1171, 1178, 1201, 1209, 1212, 1258, 1268, 1270, 1287, 1315, 1323, 1336, 1342, 1350, 1360, 1367, 1370, 1374, 1379, 1396, 1403, 1414, 1466, 1468, 1473, 1476, 1486, 1486, 1490, 1501, 1505, 1529, 1544, 1630, 1636, 1656, 1761, 2994, 3005, 3013, 3021, 3022, 3031, 3034, 3038, 3057, 3062, 3068, 3081, 3085, 3096, 3122, 3126, 3126, 3163, 3180, 3189, 3203, 3211, 3588, 3592, 3723
Zero-point energy: 1026.7 kJ/mol
Entropy at 298.15 K (vibrations below 60 cm^-1 counted as 60): 622.8 J/(mol K)
Rotational constants (GHz): 0.753, 0.121, 0.113

C[P@](CC(N)=O)[C@H]1CCC[C@@H](Nc2ccccc2)CC1, C16H25N2OP:

Vibrational wavenumbers, cm⁻¹: 31, 40, 50, 71, 76, 110, 123, 147, 149, 174, 199, 210, 218, 227, 252, 269, 283, 287, 351, 364, 392, 407, 415, 424, 436, 484, 518, 527, 560, 567, 572, 588, 626, 647, 671, 675, 704, 717, 762, 766, 780, 832, 834, 845, 849, 862, 875, 878, 891, 910, 926, 942, 967, 974, 989, 1000, 1011, 1019, 1049, 1061, 1080, 1095, 1098, 1115, 1153, 1165, 1170, 1174, 1192, 1200, 1218, 1222, 1224, 1258, 1276, 1293, 1318, 1326, 1339, 1341, 1354, 1360, 1369, 1372, 1381, 1390, 1395, 1412, 1413, 1453, 1472, 1476, 1476, 1485, 1489, 1492, 1506, 1509, 1536, 1566, 1631, 1640, 1655, 1743, 2989, 3011, 3019, 3028, 3029, 3039, 3040, 3045, 3050, 3052, 3072, 3079, 3090, 3095, 3115, 3125, 3127, 3168, 3177, 3187, 3199, 3208, 3527, 3580, 3713
Zero-point energy: 1029.9 kJ/mol
Entropy at 298.15 K (vibrations below 60 cm^-1 counted as 60): 603.2 J/(mol K)
Rotational constants (GHz): 0.627, 0.177, 0.156

C[P@](CC(N)=O)[C@@H]1CCC[C@@H](Nc2ccccc2)CC1, C16H25N2OP:

Vibrational wavenumbers, cm⁻¹: 22, 27, 40, 50, 51, 70, 103, 125, 140, 161, 177, 206, 222, 236, 242, 259, 278, 310, 324, 345, 362, 378, 408, 417, 421, 427, 432, 513, 525, 530, 561, 586, 621, 636, 655, 700, 705, 730, 761, 775, 793, 822, 832, 840, 857, 864, 870, 887, 895, 917, 922, 932, 970, 974, 990, 1010, 1039, 1047, 1050, 1053, 1073, 1086, 1102, 1122, 1150, 1157, 1166, 1171, 1184, 1202, 1209, 1214, 1256, 1272, 1277, 1291, 1311, 1323, 1338, 1343, 1353, 1358, 1362, 1369, 1379, 1392, 1396, 1401, 1418, 1465, 1467, 1473, 1476, 1485, 1491, 1494, 1496, 1512, 1527, 1544, 1631, 1635, 1656, 1760, 2966, 2992, 3003, 3014, 3029, 3034, 3034, 3042, 3057, 3058, 3065, 3084, 3088, 3094, 3122, 3125, 3126, 3165, 3181, 3190, 3205, 3211, 3590, 3604, 3725
Zero-point energy: 1026.9 kJ/mol
Entropy at 298.15 K (vibrations below 60 cm^-1 counted as 60): 621.6 J/(mol K)
Rotational constants (GHz): 0.741, 0.127, 0.117

C[P@](CC(N)=O)[C@H]1CNCN1, C6H14N3OP:

Vibrational wavenumbers, cm⁻¹: 33, 58, 92, 100, 130, 185, 201, 212, 250, 297, 307, 319, 392, 434, 527, 568, 595, 658, 682, 710, 734, 792, 853, 871, 876, 886, 929, 933, 956, 976, 984, 1024, 1073, 1084, 1126, 1144, 1159, 1202, 1206, 1274, 1296, 1311, 1321, 1336, 1375, 1382, 1432, 1464, 1470, 1480, 1484, 1514, 1534, 1632, 1748, 2989, 3006, 3030, 3058, 3062, 3108, 3108, 3122, 3126, 3127, 3509, 3510, 3599, 3735
Zero-point energy: 560.4 kJ/mol
Entropy at 298.15 K (vibrations below 60 cm^-1 counted as 60): 460.6 J/(mol K)
Rotational constants (GHz): 1.559, 0.674, 0.554